# Reaction enthalpies from bond strengths, computed (isolated molecules, 298.15 K, bond dissociation enthalpies in kJ/mol, from a machine-learned potential, ±1.8 kJ/mol)

CC#CC=CBr + O (water) → CC#CO + C=CBr; broken C-C in CC#CC=CBr 572.3, O-H in O (water) 496.4; formed C-O in CC#CO 504.0, C-H in C=CBr 460.6; ΔH 1068.7 - 964.6 = 104.1 kJ/mol

CS(=O)C=CBr + Br (hydrogen bromide) → BrBr (bromine) + C=CS(C)=O; broken Br-C in CS(=O)C=CBr 330.0, Br-H in Br (hydrogen bromide) 364.7; formed Br-Br in BrBr (bromine) 192.5, C-H in C=CS(C)=O 462.9; ΔH 694.7 - 655.4 = 39.3 kJ/mol